# Electron affinities of radicals, calculated (gas phase, 298.15 K, ±2 kJ/mol)

| radical | anion | electron affinity (kJ/mol) |
| --- | --- | --- |
| Cc1cc([NH])cc(NO)c1 | Cc1cc([NH-])cc(NO)c1 | 161.8 |
| Cc1cc(N)cc([N]O)c1 | Cc1cc(N)cc([N-]O)c1 | 120.9 |
| Cc1cc(N)cc(N[O])c1 | Cc1cc(N)cc(N[O-])c1 | 98.2 |